Reaction thermochemistry, computed (gas phase, 298.15 K, ±0.7 kcal/mol)

| reaction | type | heat of reaction (kcal/mol) | Gibbs energy of reaction (kcal/mol) |
| --- | --- | --- | --- |
| CC(=O)OC(C)(O)O + ClCl (chlorine) = CC(=O)OC(O)(O)CCl + Cl (hydrogen chloride) | chlorination of a saturated carbon | -23.9 | -23.5 |
| CC(=O)OC(C)(O)O + O (water) = CC(=O)O (acetic acid) + CC(O)(O)O | hydrolysis of the C(=O)-O bond | 2.7 | 0.2 |
| CC(=O)OC(C)(O)O = C=C(O)OC(C)=O + O (water) | loss of water | 25.4 | 13.6 |
| CC(=O)OC(C)(O)O + ClCl (chlorine) = CC(O)(O)OC(=O)CCl + Cl (hydrogen chloride) | chlorination of a saturated carbon | -21.8 | -21.0 |
| CC(=O)OCC(O)(O)N(C)C + C (methane) = CN(C)C(C)(O)O + COC(C)=O (methyl acetate) | exchange of groups with methane | 5.3 | 2.2 |
| CC(=O)OCC(O)(O)N(C)C + O (water) = CC(=O)O (acetic acid) + CN(C)C(O)(O)CO | hydrolysis of the C(=O)-O bond | 2.9 | 1.2 |
| CC(=O)OCC(O)(O)N(C)C + C (methane) = CCOC(C)=O (ethyl acetate) + CN(C)C(O)O | exchange of groups with methane | 6.7 | 3.0 |
| CC(=O)OCC(O)(O)N(C)C + ClCl (chlorine) = CC(=O)OCC(O)(O)N(C)CCl + Cl (hydrogen chloride) | chlorination of a saturated carbon | -34.1 | -33.2 |
| CC(=O)OCC(O)(O)OC(F)(F)F + C (methane) = CC (ethane) + O=COCC(O)(O)OC(F)(F)F | exchange of groups with methane | 11.0 | 10.8 |
| CC(=O)OCC(O)(O)OC(F)(F)F + O (water) = CC(=O)O (acetic acid) + OCC(O)(O)OC(F)(F)F | hydrolysis of the C(=O)-O bond | 2.2 | 0.1 |
| CC(=O)OCC(O)(O)OC(F)(F)F + ClCl (chlorine) = CC(=O)OC(Cl)C(O)(O)OC(F)(F)F + Cl (hydrogen chloride) | chlorination of a saturated carbon | -25.4 | -24.6 |
| CC(=O)OCC(O)(O)OC(F)(F)F = CC(=O)OC=C(O)OC(F)(F)F + O (water) | loss of water | 26.5 | 14.4 |